**Computed bond strengths of CC(=O)c1nc([N+](=O)[O-])c[nH]1 (isolated molecules, 298.15 K, ±2 kJ/mol)**

bond: radicals formed, bond dissociation enthalpy (kJ/mol)
C-N: CC(=O)c1n[c]c[nH]1 + O=[N+][O-], 314
C-C: [CH3] + O=[C]c1nc([N+](=O)[O-])c[nH]1, 385
C-H: [CH2]C(=O)c1nc([N+](=O)[O-])c[nH]1 + [H], 400
N-H: CC(=O)C1=NC([N+](=O)[O-])=C[N]1 + [H], 448
C-C: C[C]=O + O=[N+]([O-])c1c[nH][c]n1, 448
C-H: CC(=O)c1nc([N+](=O)[O-])[c][nH]1 + [H], 514